Conformers (calculated, gas phase, atoms numbered as in the SMILES, hydrogens last, ±0.4 kJ/mol)

CS/C(CCC(=O)O)=N/O:

conformer: shape | ΔE (kJ/mol)
1: C1-S2-C3-C4 176°; S2-C3-C4-C5 -101°; C3-C4-C5-C6 178°; C4-C5-C6-O7 -2°; C5-C6-O8-H18 180° | 0.0
2: C1-S2-C3-C4 175°; S2-C3-C4-C5 -102°; C3-C4-C5-C6 64°; C4-C5-C6-O7 -118°; C5-C6-O8-H18 -178° | 4.7

19
CS/C(CCC(=O)O)=N/O conformer 1, 0.0 kJ/mol
C -1.62 1.71 -2.61
S -1.26 1.79 -0.85
C -0.84 0.13 -0.51
C -0.39 -0.13 0.89
C 1.13 -0.24 0.96
C 1.61 -0.46 2.36
O 0.91 -0.51 3.35
O 2.95 -0.60 2.41
N -0.91 -0.73 -1.45
O -0.50 -2.00 -0.98
H -0.76 1.35 -3.15
H -2.47 1.05 -2.79
H -1.87 2.73 -2.91
H -0.73 0.66 1.55
H -0.84 -1.06 1.24
H 1.60 0.66 0.58
H 1.48 -1.07 0.34
H 3.17 -0.73 3.34
H -0.64 -2.55 -1.76

19
CS/C(CCC(=O)O)=N/O conformer 2, 4.7 kJ/mol
C 2.24 1.18 1.62
S 0.70 1.58 0.79
C 0.66 0.35 -0.45
C -0.59 0.31 -1.28
C -1.52 -0.83 -0.83
C -2.02 -0.64 0.58
O -1.82 -1.38 1.50
O -2.74 0.50 0.70
N 1.65 -0.45 -0.56
O 1.42 -1.38 -1.61
H 2.20 0.16 2.00
H 2.33 1.89 2.45
H 3.08 1.29 0.94
H -0.31 0.14 -2.32
H -1.11 1.26 -1.21
H -2.39 -0.85 -1.49
H -1.01 -1.78 -0.88
H -2.99 0.56 1.63
H 2.22 -1.90 -1.59

CS/C(CCC(=O)O)=N\O:

1: C1-S2-C3-C4 141°; S2-C3-C4-C5 174°; C3-C4-C5-C6 70°; C4-C5-C6-O7 25°; C5-C6-O8-H18 -177° | 0.0
2: C1-S2-C3-C4 -131°; S2-C3-C4-C5 70°; C3-C4-C5-C6 57°; C4-C5-C6-O7 -99°; C5-C6-O8-H18 -176° | 0.7
3: C1-S2-C3-C4 142°; S2-C3-C4-C5 -77°; C3-C4-C5-C6 175°; C4-C5-C6-O7 -6°; C5-C6-O8-H18 179° | 1.0
4: C1-S2-C3-C4 -81°; S2-C3-C4-C5 160°; C3-C4-C5-C6 -66°; C4-C5-C6-O7 -15°; C5-C6-O8-H18 179° | 2.9
5: C1-S2-C3-C4 -131°; S2-C3-C4-C5 85°; C3-C4-C5-C6 -63°; C4-C5-C6-O7 109°; C5-C6-O8-H18 177° | 3.4

19
CS/C(CCC(=O)O)=N\O conformer 1, 0.0 kJ/mol
C -1.09 2.94 -0.80
S -1.57 1.84 0.54
C -0.73 0.33 0.20
C -0.19 -0.37 1.42
C 0.40 -1.74 1.12
C 1.69 -1.64 0.36
O 2.44 -0.69 0.36
O 1.97 -2.78 -0.31
N -0.56 -0.25 -0.93
O -1.16 0.43 -2.00
H -1.68 2.77 -1.69
H -0.03 2.81 -1.03
H -1.25 3.94 -0.41
H 0.56 0.27 1.87
H -1.00 -0.47 2.14
H -0.29 -2.37 0.57
H 0.64 -2.24 2.06
H 2.82 -2.64 -0.73
H -0.96 -0.15 -2.74

19
CS/C(CCC(=O)O)=N\O conformer 2, 0.7 kJ/mol
C 1.17 1.83 -1.46
S -0.47 1.94 -0.72
C -0.36 0.83 0.64
C -1.48 -0.17 0.78
C -1.43 -1.23 -0.32
C -0.11 -1.94 -0.31
O 0.82 -1.71 -1.05
O -0.04 -2.87 0.67
N 0.56 0.77 1.53
O 1.54 1.75 1.36
H 1.48 0.79 -1.52
H 1.06 2.24 -2.46
H 1.90 2.41 -0.90
H -1.40 -0.63 1.76
H -2.43 0.35 0.72
H -2.23 -1.95 -0.16
H -1.55 -0.76 -1.30
H 0.86 -3.23 0.64
H 2.12 1.58 2.11

19
CS/C(CCC(=O)O)=N\O conformer 3, 1.0 kJ/mol
C 1.10 1.05 -2.65
S 1.45 -0.25 -1.45
C 1.02 0.44 0.11
C 0.35 -0.51 1.06
C -1.10 -0.75 0.69
C -1.75 -1.78 1.56
O -1.20 -2.46 2.39
O -3.07 -1.89 1.30
N 1.21 1.63 0.54
O 1.89 2.44 -0.38
H 1.91 1.77 -2.70
H 0.98 0.54 -3.60
H 0.17 1.56 -2.40
H 0.89 -1.46 1.05
H 0.43 -0.11 2.07
H -1.68 0.18 0.76
H -1.19 -1.08 -0.35
H -3.41 -2.58 1.89
H 1.99 3.26 0.11

19
CS/C(CCC(=O)O)=N\O conformer 4, 2.9 kJ/mol
C -2.09 -1.60 -0.10
S -1.09 -1.75 1.41
C 0.04 -0.41 1.08
C 1.19 -0.66 0.16
C 1.79 0.61 -0.41
C 0.81 1.30 -1.33
O -0.18 0.80 -1.79
O 1.19 2.56 -1.61
N -0.09 0.75 1.61
O -1.15 0.96 2.45
H -1.45 -1.63 -0.98
H -2.65 -0.67 -0.09
H -2.77 -2.44 -0.10
H 1.96 -1.22 0.70
H 0.85 -1.31 -0.65
H 2.68 0.38 -1.00
H 2.08 1.31 0.36
H 0.52 2.91 -2.21
H -1.63 0.11 2.51

NC(=O)[C@H]1CS[C@H]2OCCCCC[C@@H]21:

1: H15-N1-C2-O3 2°; N1-C2-C4-C5 116° | 0.0
2: H15-N1-C2-O3 -8°; N1-C2-C4-C5 -65° | 9.6
3: H15-N1-C2-O3 178°; N1-C2-C4-C5 -66° | 15.0

NC(=O)[C@H]1CS[C@@H]2OCCCCC[C@@H]21:

1: H15-N1-C2-O3 180°; N1-C2-C4-C5 122° | 0.0
2: H15-N1-C2-O3 179°; N1-C2-C4-C5 127° | 3.3
3: H15-N1-C2-O3 -4°; N1-C2-C4-C5 131° | 9.1
4: H15-N1-C2-O3 -8°; N1-C2-C4-C5 -61° | 12.7